Calculated dissociation curves (gas phase, molecules kept rigid in the shapes that they have in contact, zero with the same shapes far apart, machine-learned potential, ±0.4 kJ/mol)

N/N=C/CCO and OC=O, N···H

distance (Å)	interaction energy (kJ/mol)
1.33	-16
1.53	-55
1.73	-63
1.93	-58
2.13	-50
2.43	-37
2.73	-26
3.23	-15
3.73	-8
4.73	-3
5.73	-1
7.73	0

hydrogen sulfide (S) and hydrogen sulfide (S), S···S

distance (Å)	interaction energy (kJ/mol)
3.74	-3
3.94	-6
4.14	-7
4.34	-6
4.54	-6
4.84	-4
5.14	-3
5.64	-2
6.14	-1
7.14	-1
8.14	0
10.14	0